Heats of reaction (computed, isolated molecules, 298.15 K, ±0.8 kcal/mol):

| reaction | ΔH (kcal/mol) |
| --- | --- |
| CC(C)(CO)CCc1ccccc1 + chlorine, ClCl -> CC(C)(CO)C(Cl)Cc1ccccc1 + hydrogen chloride, Cl | -31.3 |
| CC(C)(CO)CCc1ccccc1 + nitric acid, O[N+](=O)[O-] -> CC(C)(CO)CCc1ccccc1[N+](=O)[O-] + water, O | -28.3 |
| CC(C)(CO)CCc1ccccc1 + chlorine, ClCl -> CC(C)(CO)CCc1cccc(Cl)c1 + hydrogen chloride, Cl | -29.4 |
| CC(C)(CO)CCc1ccccc1 + chlorine, ClCl -> CC(C)(CO)CCc1ccccc1Cl + hydrogen chloride, Cl | -30.8 |
| Fc1ccc(-c2ccccc2)o1 + nitric acid, O[N+](=O)[O-] -> O=[N+]([O-])c1ccc(-c2ccc(F)o2)cc1 + water, O | -30.6 |
| Fc1ccc(-c2ccccc2)o1 + chlorine, ClCl -> Fc1oc(-c2ccccc2)cc1Cl + hydrogen chloride, Cl | -24.2 |
| Fc1ccc(-c2ccccc2)o1 + chlorine, ClCl -> Fc1ccc(-c2ccc(Cl)cc2)o1 + hydrogen chloride, Cl | -29.3 |
| Fc1ccc(-c2ccccc2)o1 + nitric acid, O[N+](=O)[O-] -> O=[N+]([O-])c1cc(-c2ccccc2)oc1F + water, O | -24.3 |